Calculated bond dissociation enthalpies (gas phase, 298.15 K, ±1.9 kJ/mol)

OCN=CC=CB(O)O:

bond: radicals formed, bond dissociation enthalpy (kJ/mol)
B-O: O[B]C=CC=NCO + [OH] (hydroxyl radical), 625
C-B: [CH]=CC=NCO + O[B]O, 496
O-H: [O]B(O)C=CC=NCO + [H] (hydrogen atom), 488
C-H: OCN=CC=[C]B(O)O + [H] (hydrogen atom), 442
O-H: [O]CN=CC=CB(O)O + [H] (hydrogen atom), 441
C-C: [CH]=NCO + [CH]=CB(O)O, 435
C-H: OCN=C[C]=CB(O)O + [H] (hydrogen atom), 433
C-H: OCN=[C]C=CB(O)O + [H] (hydrogen atom), 396
C-N: [CH2]O + [N]=CC=CB(O)O, 324
C-O: [OH] (hydroxyl radical) + [CH2]N=CC=CB(O)O, 323
C-H: O[CH]N=CC=CB(O)O + [H] (hydrogen atom), 296

SC=CC=NCCl:

C-H: SC=[C]C=NCCl + [H] (hydrogen atom), 464
C-C: [CH]=CS + [CH]=NCCl, 462
C-H: S[C]=CC=NCCl + [H] (hydrogen atom), 457
C-H: SC=C[C]=NCCl + [H] (hydrogen atom), 426
C-S: [SH] (sulfanyl radical) + [CH]=CC=NCCl, 387
S-H: [S]C=CC=NCCl + [H] (hydrogen atom), 353
C-H: SC=CC=N[CH]Cl + [H] (hydrogen atom), 342
C-N: [N]=CC=CS + [CH2]Cl, 319
C-Cl: [CH2]N=CC=CS + [Cl] (chlorine atom), 287

CC(=O)OC=CC=O:

C-H: CC(=O)OC=[C]C=O + [H] (hydrogen atom), 483
C-H: CC(=O)O[C]=CC=O + [H] (hydrogen atom), 475
C-O: CC([O])=O + [CH]=CC=O, 427
C-C: [CH]=COC(C)=O + [CH]=O (formyl radical), 420
C-H: [CH2]C(=O)OC=CC=O + [H] (hydrogen atom), 411
C-C: [CH3] (methyl radical) + O=[C]OC=CC=O, 403
C-H: CC(=O)OC=C[C]=O + [H] (hydrogen atom), 377
C-O: C[C]=O (acetyl radical) + [O]C=CC=O, 323

COc1ccc(C=CC=O)cc1:

C-C: COc1cc[c]cc1 + [CH]=CC=O, 504
C-H: COc1[c]cc(C=CC=O)cc1 + [H] (hydrogen atom), 472
C-H: COc1ccc(C=[C]C=O)cc1 + [H] (hydrogen atom), 471
C-H: COc1c[c]c(C=CC=O)cc1 + [H] (hydrogen atom), 471
C-H: COc1ccc([C]=CC=O)cc1 + [H] (hydrogen atom), 440
C-O: C[O] (methoxy radical) + O=CC=Cc1cc[c]cc1, 431
C-C: [CH]=Cc1ccc(OC)cc1 + [CH]=O (formyl radical), 414
C-H: [CH2]Oc1ccc(C=CC=O)cc1 + [H] (hydrogen atom), 410
C-H: COc1ccc(C=C[C]=O)cc1 + [H] (hydrogen atom), 378
C-O: [CH3] (methyl radical) + [O]c1ccc(C=CC=O)cc1, 265

C[Si](C)(C)C=CC=O:

C-H: C[Si](C)(C)C=[C]C=O + [H] (hydrogen atom), 460
C-H: C[Si](C)(C)[C]=CC=O + [H] (hydrogen atom), 428
C-Si: C[Si](C)C + [CH]=CC=O, 428
C-H: [CH2][Si](C)(C)C=CC=O + [H] (hydrogen atom), 420
C-C: [CH]=C[Si](C)(C)C + [CH]=O (formyl radical), 389
C-Si: [CH3] (methyl radical) + C[Si](C)C=CC=O, 382
C-H: C[Si](C)(C)C=C[C]=O + [H] (hydrogen atom), 375

O=CC=CC=O:

C-H: O=C[C]=CC=O + [H] (hydrogen atom), 474
C-C: [CH]=O (formyl radical) + [CH]=CC=O, 401
C-H: O=[C]C=CC=O + [H] (hydrogen atom), 382